Conformers (computed, gas phase, atoms numbered as in the SMILES, hydrogens last, machine-learned potential, ±0.004 eV)

O=C(Cc1ccncc1)[C@@H]1C[C@H](OC(F)(F)F)[C@@H]2CNC[C@@H]21:

conformer: shape, energy above the lowest (eV)
1: O1-C2-C3-C4 -103°; C2-C3-C4-C5 66°; O1-C2-C10-C11 5°; C11-C12-O13-C14 155°; C12-O13-C14-F15 177°, 0.000
2: O1-C2-C3-C4 -101°; C2-C3-C4-C5 63°; O1-C2-C10-C11 11°; C11-C12-O13-C14 154°; C12-O13-C14-F15 56°, 0.001
3: O1-C2-C3-C4 81°; C2-C3-C4-C5 116°; O1-C2-C10-C11 9°; C11-C12-O13-C14 150°; C12-O13-C14-F15 -65°, 0.014
4: O1-C2-C3-C4 -131°; C2-C3-C4-C5 65°; O1-C2-C10-C11 3°; C11-C12-O13-C14 156°; C12-O13-C14-F15 -63°, 0.017
5: O1-C2-C3-C4 -17°; C2-C3-C4-C5 69°; O1-C2-C10-C11 -153°; C11-C12-O13-C14 157°; C12-O13-C14-F15 59°, 0.027

O=C(Cc1ccncc1/N=N/c1ncno1)c1nnc[nH]1:

1: O1-C2-C3-C4 -51°; C2-C3-C4-C5 130°; C8-C9-N10-N11 15°; N10-N11-C12-N13 -170°; O1-C2-C17-N18 -179°, 0.000
2: O1-C2-C3-C4 129°; C2-C3-C4-C5 149°; C8-C9-N10-N11 14°; N10-N11-C12-N13 27°; O1-C2-C17-N18 150°; hydrogen bond N21-H···N13 2.15 Å, 0.020
3: O1-C2-C3-C4 -2°; C2-C3-C4-C5 -113°; C8-C9-N10-N11 16°; N10-N11-C12-N13 175°; O1-C2-C17-N18 176°, 0.054
4: O1-C2-C3-C4 134°; C2-C3-C4-C5 147°; C8-C9-N10-N11 8°; N10-N11-C12-N13 -169°; O1-C2-C17-N18 168°, 0.054